# Calculated enthalpies of isomers (gas phase, 298.15 K)

## C7H6F3NO (±0.2 kcal/mol)

isomer                   ΔH relative to the lowest isomer listed (kcal/mol)
C=C(CO/C=C/C#N)C(F)(F)F  0.0
C=C(CO/C=C\C#N)C(F)(F)F  0.8

## C10H12OSi (±0.5 kcal/mol)

isomer                          ΔH relative to the lowest isomer listed (kcal/mol)
C#C[SiH2]OCc1ccc(C)cc1          0.0
Cc1ccc(CC([SiH3])=C=O)cc1       4.0
C#CC[SiH2]OCc1ccccc1            5.6
C#CCCO[SiH2]c1ccccc1            8.0
O=C[C@@H](/C=C/[SiH3])c1ccccc1  13.5
COc1ccc(C=C=C[SiH3])cc1         35.5
[SiH3]C=C=CCOc1ccccc1           38.6
[SiH3]CC=C=COc1ccccc1           42.4

## C9H11NO (±0.5 kcal/mol)

isomer                         ΔH relative to the lowest isomer listed (kcal/mol)
NC(=O)C1=C[C@@H]2C=CC[C@H]1C2  0.0
CC(=O)C1=CCC[C@@H]1CC#N        1.4
CC(=O)CC1=CCC[C@@H]1C#N        4.3
CC#CC1=CCC[C@@H]1C(N)=O        19.7
C#CCC1=CCC[C@@H]1C(N)=O        26.2
CC(=O)C/C=C(\C#N)C1CC1         27.4
N/C=C(\c1ccco1)C1CC1           32.4
N#CC[C@@H]1CCC=C1[C@H]1CO1     33.1
N#CCC1=CCC[C@@H]1[C@H]1CO1     33.5
CC#C/C(=C/C(N)=O)C1CC1         42.8
C#CC[C@@H]1C=C(NC(C)=O)C1      50.4
C#CCC1=C[C@@H](NC(C)=O)C1      54.5

## C12H13N5O3S (±0.9 kcal/mol)

isomer                                         ΔH relative to the lowest isomer listed (kcal/mol)
O=C(N[C@@H]1NCO[C@H]1CC(=O)c1cccs1)c1ncn[nH]1  0.0
CC(=O)Nc1ccccc1S(=O)(=O)Nc1cnnc(N)c1           6.2
NCc1coc(Cn2cnc3ncccc32)c1S(N)(=O)=O            9.3
CNc1ncc(S(C)(=O)=O)cc1C(=O)Nc1ccnnc1           16.4
NNc1nccc(C(=O)CCS(=O)(=O)c2cccnc2)n1           24.5
CC(=O)Nc1nnnc(CCO)c1CC(=O)c1cnsc1              29.7
C[C@@]1(Cc2nnns2)C[C@H](OC(=O)c2cnccn2)CO1     30.3
C[C@@](/C=N/O)(CCO)c1snnc1C(=O)c1ccnnc1        89.8

## C13H12O2 (±0.2 kcal/mol)

isomer                      ΔH relative to the lowest isomer listed (kcal/mol)
C#CC/C=C/c1cccc(CC(=O)O)c1  0.0
C#CC/C=C\c1cccc(CC(=O)O)c1  1.1

## C6H9N5O4S2 (±0.7 kcal/mol)

isomer                                          ΔH relative to the lowest isomer listed (kcal/mol)
O=C(O)[C@@H]1CN[C@@H]1S(=O)(=O)Nc1[nH]nnc1S     0.0
CS(=O)(=O)c1nnc2c(n1)N[C@@H](S(C)(=O)=O)N2      3.3
C=Cn1nnc(S(=O)(=O)NC(=O)OCSC)n1                 12.6
O=[N+]([O-])c1ncc(NS(=O)(=O)[C@@H]2CNCS2)[nH]1  34.7
NNc1cc(NS(=O)(=O)[C@@H]2O[C@@H]2/C=N\O)ns1      61.3

## C11H15N3O (±0.7 kcal/mol)

isomer                           ΔH relative to the lowest isomer listed (kcal/mol)
O=C(Nc1ccncc1)NC1CCCC1           0.0
O=C(N[C@@H]1CCCCN1)c1cccnc1      6.0
N[C@@H](C(=O)NCc1ccncc1)C1CC1    26.7
COC[C@@](N)(C#N)Cc1ccc(N)cc1     26.8
CCc1c(C)cc2n[nH]nc2c1CCO         30.8
OCC[C@@H]1CC[C@H]1/C=N/c1cnccn1  47.7
O/N=C/c1cnc(CC2CCCC2)nc1         50.2
O/N=C/N(c1ccccc1)[C@@H]1CCCN1    59.5

## C19H26N2O2 (±0.3 kcal/mol)

isomer                                               ΔH relative to the lowest isomer listed (kcal/mol)
C[C@@H]1CCC[C@@H]1NC(=O)N[C@@H]1CCCc2ccc3c(c21)CCO3  0.0
C[C@@H]1CCC[C@H]1NC(=O)N[C@H]1CCCc2ccc3c(c21)CCO3    0.2
C[C@@H]1CCC[C@@H]1NC(=O)N[C@H]1CCCc2ccc3c(c21)CCO3   0.4
C[C@@H]1CCC[C@H]1NC(=O)N[C@@H]1CCCc2ccc3c(c21)CCO3   0.5